# Bond dissociation enthalpies (computed, gas phase, 298.15 K, some bonds left out, ±0.5 kcal/mol)

## CN(C)C=CC[N+](=O)[O-]

bond	radicals formed	bond dissociation enthalpy (kcal/mol)
C-N	[CH2]C=CN(C)C + O=[N+][O-]	46.6
C-N	methyl radical, [CH3] + C[N]C=CC[N+](=O)[O-]	69.5
C-H	CN(C)C=C[CH][N+](=O)[O-] + hydrogen atom, [H]	78.5
C-H	[CH2]N(C)C=CC[N+](=O)[O-] + hydrogen atom, [H]	91.3
C-N	C[N]C + [CH]=CC[N+](=O)[O-]	98.3
C-C	[CH]=CN(C)C + [CH2][N+](=O)[O-]	103.6
C-H	CN(C)[C]=CC[N+](=O)[O-] + hydrogen atom, [H]	106.4
C-H	CN(C)C=[C]C[N+](=O)[O-] + hydrogen atom, [H]	112.5

## CSCC(C)(C)CN

bond	radicals formed	bond dissociation enthalpy (kcal/mol)
C-S	methyl radical, [CH3] + CC(C)(CN)C[S]	72.6
C-S	C[S] + [CH2]C(C)(C)CN	73.8
C-C	CSC[C](C)C + [CH2]N	78.9
C-C	[CH2]SC + C[C](C)CN	80.2
C-C	CSC[C](C)CN + methyl radical, [CH3]	87.2
C-N	[CH2]C(C)(C)CSC + amino radical, [NH2]	87.2
C-H	CSCC(C)(C)[CH]N + hydrogen atom, [H]	92.9
C-H	CS[CH]C(C)(C)CN + hydrogen atom, [H]	93.0
C-H	[CH2]SCC(C)(C)CN + hydrogen atom, [H]	93.1
N-H	CSCC(C)(C)C[NH] + hydrogen atom, [H]	99.6
C-H	[CH2]C(C)(CN)CSC + hydrogen atom, [H]	102.4

## COC(=O)c1coc(-c2ccccc2)n1

bond	radicals formed	bond dissociation enthalpy (kcal/mol)
C-O	methyl radical, [CH3] + [O]C(=O)c1coc(-c2ccccc2)n1	88.5
C-H	[CH2]OC(=O)c1coc(-c2ccccc2)n1 + hydrogen atom, [H]	99.2
C-O	methoxy radical, C[O] + O=[C]c1coc(-c2ccccc2)n1	100.5
C-C	CO[C]=O + [c]1coc(-c2ccccc2)n1	112.1
C-H	COC(=O)c1coc(-c2cc[c]cc2)n1 + hydrogen atom, [H]	113.0
C-H	COC(=O)c1coc(-c2c[c]ccc2)n1 + hydrogen atom, [H]	113.0
C-H	COC(=O)c1coc(-c2[c]cccc2)n1 + hydrogen atom, [H]	113.8
C-H	COC(=O)c1[c]oc(-c2ccccc2)n1 + hydrogen atom, [H]	122.4
C-C	COC(=O)c1co[c]n1 + phenyl radical, [c]1ccccc1	128.7

## C=CC(=C)S(C)=O

bond	radicals formed	bond dissociation enthalpy (kcal/mol)
C-S	C=CC(=C)[S]=O + methyl radical, [CH3]	52.4
C-S	C=[C]C=C + C[S]=O	54.4
C-H	C=[C]C(=C)S(C)=O + hydrogen atom, [H]	101.2
C-H	[CH2]S(=O)C(=C)C=C + hydrogen atom, [H]	102.0
C-H	[CH]=CC(=C)S(C)=O + hydrogen atom, [H]	110.7
C-H	[CH]=C(C=C)S(C)=O + hydrogen atom, [H]	112.7
C-C	vinyl radical, [CH]=C + C=[C]S(C)=O	113.1

## Fc1ccc(C(F)(F)F)nn1

bond	radicals formed	bond dissociation enthalpy (kcal/mol)
C-C	Fc1cc[c]nn1 + F[C](F)F	104.4
C-H	Fc1c[c]c(C(F)(F)F)nn1 + hydrogen atom, [H]	113.6
C-H	Fc1[c]cc(C(F)(F)F)nn1 + hydrogen atom, [H]	114.1
C-F	F[C](F)c1ccc(F)nn1 + fluorine atom, [F]	119.1
C-F	fluorine atom, [F] + FC(F)(F)c1cc[c]nn1	125.8

## CC(=O)OC(C[N+](=O)[O-])C(=O)NCC(C)(C)C

bond	radicals formed	bond dissociation enthalpy (kcal/mol)
C-C	[CH2]NC(=O)C(C[N+](=O)[O-])OC(C)=O + tert-butyl radical, C[C](C)C	82.1
C-C	CC(=O)O[CH]C(=O)NCC(C)(C)C + [CH2][N+](=O)[O-]	85.1
C-O	CC([O])=O + CC(C)(C)CNC(=O)[CH]C[N+](=O)[O-]	85.2
C-C	CC(=O)O[CH]C[N+](=O)[O-] + CC(C)(C)CN[C]=O	87.0
C-C	C[C](C)CNC(=O)C(C[N+](=O)[O-])OC(C)=O + methyl radical, [CH3]	89.5
C-H	CC(=O)OC(C[N+](=O)[O-])C(=O)N[CH]C(C)(C)C + hydrogen atom, [H]	94.3
C-H	CC(=O)O[C](C[N+](=O)[O-])C(=O)NCC(C)(C)C + hydrogen atom, [H]	94.8
C-C	methyl radical, [CH3] + CC(C)(C)CNC(=O)C(C[N+](=O)[O-])O[C]=O	97.5
C-O	acetyl radical, C[C]=O + CC(C)(C)CNC(=O)C([O])C[N+](=O)[O-]	98.5
C-H	[CH2]C(=O)OC(C[N+](=O)[O-])C(=O)NCC(C)(C)C + hydrogen atom, [H]	98.7
C-H	CC(=O)OC([CH][N+](=O)[O-])C(=O)NCC(C)(C)C + hydrogen atom, [H]	99.9
C-N	CC(=O)OC(C[N+](=O)[O-])C([NH])=O + [CH2]C(C)(C)C	101.7
C-H	[CH2]C(C)(C)CNC(=O)C(C[N+](=O)[O-])OC(C)=O + hydrogen atom, [H]	102.4
C-N	CC(=O)OC([C]=O)C[N+](=O)[O-] + CC(C)(C)C[NH]	102.5
N-H	CC(=O)OC(C[N+](=O)[O-])C(=O)[N]CC(C)(C)C + hydrogen atom, [H]	109.6

## O=C1OCC1CCO

bond	radicals formed	bond dissociation enthalpy (kcal/mol)
C-C	[CH2]C1COC1=O + [CH2]O	88.1
C-C	O=C1[CH]CO1 + [CH2]CO	91.7
C-H	O=C1OCC1C[CH]O + hydrogen atom, [H]	93.8
C-H	O=C1OC[C]1CCO + hydrogen atom, [H]	94.9
C-O	[CH2]CC1COC1=O + hydroxyl radical, [OH]	95.8
C-H	O=C1OCC1[CH]CO + hydrogen atom, [H]	99.6
C-H	O=C1O[CH]C1CCO + hydrogen atom, [H]	102.1
O-H	[O]CCC1COC1=O + hydrogen atom, [H]	106.4

## C#CN1CCOC(CN)C1

bond	radicals formed	bond dissociation enthalpy (kcal/mol)
C-C	C#CN1C[CH]OCC1 + [CH2]N	82.0
C-N	C#CN1CCOC([CH2])C1 + amino radical, [NH2]	86.4
C-H	C#CN1CCOC([CH]N)C1 + hydrogen atom, [H]	91.4
C-H	C#CN1[CH]C(CN)OCC1 + hydrogen atom, [H]	93.5
C-H	C#CN1[CH]COC(CN)C1 + hydrogen atom, [H]	94.3
C-H	C#CN1CCO[C](CN)C1 + hydrogen atom, [H]	96.0
C-H	C#CN1C[CH]OC(CN)C1 + hydrogen atom, [H]	96.8
N-H	C#CN1CCOC(C[NH])C1 + hydrogen atom, [H]	99.4
C-H	[C]#CN1CCOC(CN)C1 + hydrogen atom, [H]	112.5
C-N	[C]#C + NCC1C[N]CCO1	113.2